# Molecules in contact (computed, isolated molecules, best geometry found, against the relaxed molecules far apart, machine-learned potential, ±0.1 kcal/mol)

| pair | interaction energy (kcal/mol) |
| --- | --- |
| hydrogen sulfide, S with formaldehyde, C=O | -3.1 |
| CC(O)(O)C=O with bromomethane, CBr | -3.6 |
| N=C(N)CO with methanol, CO | -9.4 |
| methylammonium, C[NH3+] with indole, c1ccc2[nH]ccc2c1 | -23.9 |